Conformers, calculated (gas phase, atoms numbered as in the SMILES, hydrogens last, ±0.4 kJ/mol)

COC(=O)c1ncc(NC(=O)[C@@H]2CCc3[nH]ncc32)n1C#N:

| conformer | shape | relative energy (kJ/mol) |
| --- | --- | --- |
| 1 | C1-O2-C3-O4 0°; O2-C3-C5-N6 0°; C7-C8-N9-C10 -9°; C8-N9-C10-O11 2°; N9-C10-C12-C13 84° | 0.0 |
| 2 | C1-O2-C3-O4 0°; O2-C3-C5-N6 0°; C7-C8-N9-C10 -5°; C8-N9-C10-O11 1°; N9-C10-C12-C13 88° | 3.6 |
| 3 | C1-O2-C3-O4 0°; O2-C3-C5-N6 0°; C7-C8-N9-C10 -5°; C8-N9-C10-O11 3°; N9-C10-C12-C13 -178° | 5.4 |
| 4 | C1-O2-C3-O4 0°; O2-C3-C5-N6 0°; C7-C8-N9-C10 -5°; C8-N9-C10-O11 4°; N9-C10-C12-C13 -173° | 5.4 |
| 5 | C1-O2-C3-O4 0°; O2-C3-C5-N6 -177°; C7-C8-N9-C10 1°; C8-N9-C10-O11 0°; N9-C10-C12-C13 117° | 8.5 |

COC(=O)c1ncc(NO)c(N)c1Br:

| conformer | shape | relative energy (kJ/mol) |
| --- | --- | --- |
| 1 | C1-O2-C3-O4 -2°; O2-C3-C5-N6 -46°; C7-C8-N9-O10 -12°; C8-N9-O10-H20 121°; C8-C11-N12-H21 36° | 0.0 |
| 2 | C1-O2-C3-O4 -2°; O2-C3-C5-N6 -48°; C7-C8-N9-O10 11°; C8-N9-O10-H20 -121°; C8-C11-N12-H21 -37° | 0.4 |
| 3 | C1-O2-C3-O4 -2°; O2-C3-C5-N6 -58°; C7-C8-N9-O10 128°; C8-N9-O10-H20 -115°; C8-C11-N12-H21 170°; hydrogen bond N12-H···O10 2.08 Å | 0.9 |

COC(=O)c1ncc2cc(O)c(NO)cc2c1S:

| conformer | shape | relative energy (kJ/mol) |
| --- | --- | --- |
| 1 | C1-O2-C3-O4 1°; O2-C3-C5-N6 -7°; C9-C10-O11-H24 2°; C10-C12-N13-O14 158°; C12-N13-O14-H26 121° | 0.0 |
| 2 | C1-O2-C3-O4 0°; O2-C3-C5-N6 1°; C9-C10-O11-H24 161°; C10-C12-N13-O14 53°; C12-N13-O14-H26 -148°; hydrogen bond O11-H···O14 1.90 Å | 3.2 |
| 3 | C1-O2-C3-O4 -1°; O2-C3-C5-N6 -11°; C9-C10-O11-H24 -158°; C10-C12-N13-O14 -178°; C12-N13-O14-H26 119° | 4.3 |
| 4 | C1-O2-C3-O4 0°; O2-C3-C5-N6 122°; C9-C10-O11-H24 2°; C10-C12-N13-O14 158°; C12-N13-O14-H26 121° | 16.2 |